**Electron affinities of radicals (computed, isolated molecules, 298.15 K, ±2 kJ/mol)**

radical	anion	electron affinity (kJ/mol)
[CH2]C(=O)OCS(=O)(=O)NCCl	[CH2-]C(=O)OCS(=O)(=O)NCCl	279
CC(=O)O[CH]S(=O)(=O)NCCl	CC(=O)O[CH-]S(=O)(=O)NCCl	225